## Calculated bond dissociation enthalpy by substituent (isolated molecules, 298.15 K, machine-learned potential, ±0.5 kcal/mol)

substituent,molecule,product,bond dissociation enthalpy (kcal/mol)
H,CCC=[N+]=[N-],C[CH]C=[N+]=[N-] + [H],73.0
hydroxymethyl,[N-]=[N+]=CCCCO,[N-]=[N+]=C[CH]CCO + [H],74.0
phenyl,[N-]=[N+]=CCCc1ccccc1,[N-]=[N+]=C[CH]Cc1ccccc1 + [H],74.2
benzyl,[N-]=[N+]=CCCCc1ccccc1,[N-]=[N+]=C[CH]CCc1ccccc1 + [H],74.2
hydroxy,[N-]=[N+]=CCCO,[N-]=[N+]=C[CH]CO + [H],75.1
carboxy,[N-]=[N+]=CCCC(=O)O,[N-]=[N+]=C[CH]CC(=O)O + [H],77.2
bromo,[N-]=[N+]=CCCBr,[N-]=[N+]=C[CH]CBr + [H],80.4